Computed positions (Å) and forces (kJ/mol/Å, ±0.9), one bond to hydrogen stretched or pressed. Atoms in the order of the SMILES, hydrogens last

molecule	bond	relaxed length (Å)	length (Å)	force on H, away from its neighbour (kJ/mol/Å)	energy above the relaxed shape (kJ/mol)
CC(=O)C/C=N/O	C1–H8	1.085	0.955	626.9	35.8
C/N=C(/CC(C)=O)C[S@](C)=O	C4–H16	1.092	1.201	-253.1	15.3

CC(=O)C/C=N/O

Positions:
C1 2.251 0.335 -0.904
C2 0.794 -0.042 -0.897
O3 0.300 -0.735 -1.757
C4 -0.026 0.505 0.258
C5 -1.396 -0.073 0.321
N6 -1.779 -0.604 1.411
O7 -3.092 -1.080 1.295
H8 2.654 0.065 -1.727
H9 2.752 -0.161 -0.071
H10 2.370 1.409 -0.756
H11 0.495 0.329 1.200
H12 -0.076 1.591 0.128
H13 -2.045 -0.045 -0.549
H14 -3.255 -1.457 2.162

Forces:
C1 -252.4 168.8 518.3
C2 -6.8 4.0 12.7
O3 5.1 2.2 -0.2
C4 -1.9 -0.6 -2.2
C5 -0.4 1.5 -2.5
N6 -2.8 -1.5 2.9
O7 1.3 1.1 -0.9
H8 264.4 -176.7 -540.3
H9 -4.8 3.8 5.2
H10 -3.7 -0.3 6.3
H11 0.9 -0.3 -0.1
H12 0.5 -0.9 -0.4
H13 0.5 -0.4 0.4
H14 0.2 -0.7 0.8

C/N=C(/CC(C)=O)C[S@](C)=O

Positions:
C1 1.644 -1.006 -2.354
N2 1.060 0.171 -1.726
C3 0.617 0.098 -0.533
C4 -0.014 1.332 0.050
C5 0.456 1.685 1.447
C6 -0.460 2.574 2.237
O7 1.507 1.273 1.891
C8 0.636 -1.139 0.327
S9 -1.004 -1.717 0.864
C10 -1.743 -1.856 -0.768
O11 -1.690 -0.593 1.551
H12 1.925 -0.751 -3.372
H13 0.942 -1.842 -2.399
H14 2.540 -1.336 -1.826
H15 0.212 2.172 -0.611
H16 -1.207 1.201 0.088
H17 -0.795 3.416 1.632
H18 0.036 2.924 3.136
H19 -1.342 1.986 2.500
H20 1.166 -0.936 1.258
H21 1.102 -1.991 -0.166
H22 -1.682 -0.903 -1.291
H23 -2.782 -2.135 -0.609
H24 -1.228 -2.639 -1.323

Forces:
C1 1.4 -0.8 -1.5
N2 0.3 1.9 -2.6
C3 -10.6 0.7 1.9
C4 -219.3 -25.0 4.6
C5 -10.0 -1.6 3.3
C6 0.1 -0.5 0.6
O7 -3.0 1.0 -4.8
C8 1.1 -1.3 5.1
S9 1.0 0.5 -1.4
C10 -1.8 0.3 -0.5
O11 -2.3 -3.6 2.2
H12 -0.3 0.4 1.9
H13 0.1 0.3 0.5
H14 -0.5 -0.1 -0.5
H15 -8.1 -1.9 0.2
H16 251.5 27.6 -7.5
H17 -0.5 1.0 -0.6
H18 0.5 0.0 0.3
H19 1.5 0.3 -0.1
H20 -1.0 -0.3 -2.0
H21 -0.8 1.3 0.3
H22 0.0 -1.0 0.9
H23 1.2 0.1 -0.1
H24 -0.2 0.4 0.0